Electron affinities of radicals (computed, gas phase, 298.15 K, ±0.6 kcal/mol)

radical,anion,electron affinity (kcal/mol)
CC(C)(C#N)[CH]C#N,CC(C)(C#N)[CH-]C#N,49.0
[NH]C(=O)c1oc(Br)cc1Cc1ccccc1,[NH-]C(=O)c1oc(Br)cc1Cc1ccccc1,78.2
[CH2]C(=O)OC=COP(=O)(OC)OC,[CH2-]C(=O)OC=COP(=O)(OC)OC,56.0